# Conformers (calculated, gas phase, atoms numbered as in the SMILES, hydrogens last, ±0.4 kJ/mol)

## CC[P@](c1nnncc1NNC=O)[C@H](/C=N\c1nnno1)NC

| conformer | shape | relative energy (kJ/mol) |
| --- | --- | --- |
| 1 | C1-C2-P3-C4 -74°; C2-P3-C4-N5 -50°; C8-C9-N10-N11 -125°; C9-N10-N11-C12 76°; N10-N11-C12-O13 -1°; hydrogen bond N11-H···N18 2.29 Å; hydrogen bond N22-H···N5 2.26 Å | 0.0 |
| 2 | C1-C2-P3-C4 -86°; C2-P3-C4-N5 21°; C8-C9-N10-N11 -27°; C9-N10-N11-C12 -87°; N10-N11-C12-O13 6°; hydrogen bond N10-H···N22 1.94 Å | 3.0 |
| 3 | C1-C2-P3-C4 -73°; C2-P3-C4-N5 -54°; C8-C9-N10-N11 -23°; C9-N10-N11-C12 -70°; N10-N11-C12-O13 9°; hydrogen bond N22-H···N5 2.27 Å | 3.9 |
| 4 | C1-C2-P3-C4 -74°; C2-P3-C4-N5 -16°; C8-C9-N10-N11 22°; C9-N10-N11-C12 82°; N10-N11-C12-O13 -9° | 5.3 |
| 5 | C1-C2-P3-C4 -176°; C2-P3-C4-N5 -29°; C8-C9-N10-N11 -21°; C9-N10-N11-C12 115°; N10-N11-C12-O13 176°; hydrogen bond N22-H···N18 2.13 Å | 19.2 |

## CC[P@](c1nnncc1NNC=O)[C@@H](/C=N/c1nnno1)NC

| conformer | shape | relative energy (kJ/mol) |
| --- | --- | --- |
| 1 | C1-C2-P3-C4 -75°; C2-P3-C4-N5 -17°; C8-C9-N10-N11 -24°; C9-N10-N11-C12 -69°; N10-N11-C12-O13 9° | 0.0 |
| 2 | C1-C2-P3-C4 -73°; C2-P3-C4-N5 -14°; C8-C9-N10-N11 -152°; C9-N10-N11-C12 -114°; N10-N11-C12-O13 172°; hydrogen bond N11-H···N22 2.01 Å; hydrogen bond N22-H···O13 2.25 Å | 13.2 |
| 3 | C1-C2-P3-C4 -76°; C2-P3-C4-N5 -3°; C8-C9-N10-N11 -96°; C9-N10-N11-C12 85°; N10-N11-C12-O13 0°; hydrogen bond N11-H···N22 1.93 Å | 19.0 |
| 4 | C1-C2-P3-C4 -72°; C2-P3-C4-N5 -27°; C8-C9-N10-N11 -40°; C9-N10-N11-C12 -75°; N10-N11-C12-O13 6°; hydrogen bond N22-H···N5 2.19 Å | 21.2 |
| 5 | C1-C2-P3-C4 -172°; C2-P3-C4-N5 -42°; C8-C9-N10-N11 -23°; C9-N10-N11-C12 117°; N10-N11-C12-O13 175° | 23.1 |

## CC[P@](c1nnncc1NNC=O)[C@@H](/C=N\c1nnno1)NC

| conformer | shape | relative energy (kJ/mol) |
| --- | --- | --- |
| 1 | C1-C2-P3-C4 -77°; C2-P3-C4-N5 -14°; C8-C9-N10-N11 -35°; C9-N10-N11-C12 -73°; N10-N11-C12-O13 9° | 0.0 |
| 2 | C1-C2-P3-C4 169°; C2-P3-C4-N5 -19°; C8-C9-N10-N11 17°; C9-N10-N11-C12 81°; N10-N11-C12-O13 -10°; hydrogen bond N10-H···N18 2.19 Å | 5.0 |
| 3 | C1-C2-P3-C4 169°; C2-P3-C4-N5 -3°; C8-C9-N10-N11 -7°; C9-N10-N11-C12 -95°; N10-N11-C12-O13 -168°; hydrogen bond N10-H···N18 1.99 Å | 8.6 |
| 4 | C1-C2-P3-C4 58°; C2-P3-C4-N5 -87°; C8-C9-N10-N11 35°; C9-N10-N11-C12 82°; N10-N11-C12-O13 -7° | 25.2 |

## C=CC[C@H](N)C[SiH3]

| conformer | shape | relative energy (kJ/mol) |
| --- | --- | --- |
| 1 | C1-C2-C3-C4 114°; C2-C3-C4-N5 -64°; C3-C4-N5-H14 55°; C3-C4-C6-Si7 -173° | 0.0 |
| 2 | C1-C2-C3-C4 -104°; C2-C3-C4-N5 64°; C3-C4-N5-H14 61°; C3-C4-C6-Si7 178° | 0.3 |
| 3 | C1-C2-C3-C4 112°; C2-C3-C4-N5 -65°; C3-C4-N5-H14 175°; C3-C4-C6-Si7 -69° | 0.9 |
| 4 | C1-C2-C3-C4 -117°; C2-C3-C4-N5 -172°; C3-C4-N5-H14 180°; C3-C4-C6-Si7 -171° | 3.0 |
| 5 | C1-C2-C3-C4 111°; C2-C3-C4-N5 -63°; C3-C4-N5-H14 52°; C3-C4-C6-Si7 59° | 4.3 |